Calculated bond strengths (isolated molecules, 298.15 K, ±0.02 eV)

C#CCC=CCc1ccccc1:

| bond | radicals formed | bond dissociation enthalpy (eV) |
| --- | --- | --- |
| C-H | C#C[CH]C=CCc1ccccc1 + [H] | 3.413 |
| C-H | C#CCC=C[CH]c1ccccc1 + [H] | 3.555 |
| C-C | C#CCC=C[CH2] + [c]1ccccc1 | 3.842 |
| C-C | [CH]=CCC#C + [CH2]c1ccccc1 | 3.902 |
| C-C | C#C[CH2] + [CH]=CCc1ccccc1 | 3.914 |
| C-H | C#CCC=[C]Cc1ccccc1 + [H] | 4.731 |
| C-H | C#CC[C]=CCc1ccccc1 + [H] | 4.783 |
| C-C | [C]#C + [CH2]C=CCc1ccccc1 | 4.792 |
| C-H | C#CCC=CCc1c[c]ccc1 + [H] | 4.878 |
| C-H | C#CCC=CCc1[c]cccc1 + [H] | 4.887 |
| C-H | C#CCC=CCc1cc[c]cc1 + [H] | 4.894 |
| C-H | [C]#CCC=CCc1ccccc1 + [H] | 5.781 |

CC(=O)Nc1cc2ccc(Br)cc2o1:

| bond | radicals formed | bond dissociation enthalpy (eV) |
| --- | --- | --- |
| C-N | C[C]=O + [NH]c1cc2ccc(Br)cc2o1 | 3.129 |
| C-Br | CC(=O)Nc1cc2cc[c]cc2o1 + [Br] | 3.565 |
| N-H | CC(=O)[N]c1cc2ccc(Br)cc2o1 + [H] | 3.766 |
| C-C | [CH3] + O=[C]Nc1cc2ccc(Br)cc2o1 | 3.901 |
| C-H | [CH2]C(=O)Nc1cc2ccc(Br)cc2o1 + [H] | 4.233 |
| C-H | CC(=O)Nc1cc2[c]cc(Br)cc2o1 + [H] | 4.933 |
| C-H | CC(=O)Nc1cc2c[c]c(Br)cc2o1 + [H] | 4.957 |
| C-H | CC(=O)Nc1cc2ccc(Br)[c]c2o1 + [H] | 5.036 |
| C-N | CC([NH])=O + Brc1ccc2c[c]oc2c1 | 5.156 |
| C-H | CC(=O)Nc1[c]c2ccc(Br)cc2o1 + [H] | 5.284 |

O=[N+]([O-])CNc1cccc(Cl)c1:

| bond | radicals formed | bond dissociation enthalpy (eV) |
| --- | --- | --- |
| C-N | O=[N+][O-] + [CH2]Nc1cccc(Cl)c1 | 2.357 |
| C-N | [CH2][N+](=O)[O-] + [NH]c1cccc(Cl)c1 | 3.310 |
| C-H | O=[N+]([O-])[CH]Nc1cccc(Cl)c1 + [H] | 3.620 |
| N-H | O=[N+]([O-])C[N]c1cccc(Cl)c1 + [H] | 4.060 |
| C-Cl | O=[N+]([O-])CNc1c[c]ccc1 + [Cl] | 4.199 |
| C-N | [NH]C[N+](=O)[O-] + Clc1c[c]ccc1 | 4.406 |
| C-H | O=[N+]([O-])CNc1c[c]cc(Cl)c1 + [H] | 4.906 |
| C-H | O=[N+]([O-])CNc1[c]ccc(Cl)c1 + [H] | 4.910 |
| C-H | O=[N+]([O-])CNc1[c]c(Cl)ccc1 + [H] | 4.961 |
| C-H | O=[N+]([O-])CNc1cc[c]c(Cl)c1 + [H] | 5.014 |

CNc1ccc(OCF)c(CN(C)C(=O)N(C=O)C2CCC2)c1O:

| bond | radicals formed | bond dissociation enthalpy (eV) |
| --- | --- | --- |
| C-O | CNc1ccc([O])c(CN(C)C(=O)N(C=O)C2CCC2)c1O + [CH2]F | 2.565 |
| C-N | [CH3] + CN(Cc1c(OCF)ccc([NH])c1O)C(=O)N(C=O)C1CCC1 | 3.030 |
| O-H | CNc1ccc(OCF)c(CN(C)C(=O)N(C=O)C2CCC2)c1[O] + [H] | 3.348 |
| C-N | [CH2]c1c(OCF)ccc(NC)c1O + C[N]C(=O)N(C=O)C1CCC1 | 3.407 |
| N-H | C[N]c1ccc(OCF)c(CN(C)C(=O)N(C=O)C2CCC2)c1O + [H] | 3.562 |
| C-N | CNc1ccc(OCF)c(C[N]C(=O)N(C=O)C2CCC2)c1O + [CH3] | 3.690 |
| C-N | CNc1ccc(OCF)c(CN(C)C(=O)[N]C2CCC2)c1O + [CH]=O | 3.810 |
| C-N | C[N]Cc1c(OCF)ccc(NC)c1O + O=[C]N(C=O)C1CCC1 | 3.843 |
| C-H | CNc1ccc(OCF)c([CH]N(C)C(=O)N(C=O)C2CCC2)c1O + [H] | 3.845 |
| C-H | [CH2]Nc1ccc(OCF)c(CN(C)C(=O)N(C=O)C2CCC2)c1O + [H] | 3.939 |
| C-N | CNc1ccc(OCF)c(CN(C)[C]=O)c1O + O=C[N]C1CCC1 | 4.013 |
| C-H | [CH2]N(Cc1c(OCF)ccc(NC)c1O)C(=O)N(C=O)C1CCC1 + [H] | 4.047 |
| C-H | CNc1ccc(OCF)c(CN(C)C(=O)N([C]=O)C2CCC2)c1O + [H] | 4.064 |
| C-N | CNc1ccc(OCF)c(CN(C)C(=O)[N]C=O)c1O + [CH]1CCC1 | 4.116 |
| C-H | CNc1ccc(OCF)c(CN(C)C(=O)N(C=O)[C]2CCC2)c1O + [H] | 4.186 |
| C-O | CNc1cc[c]c(CN(C)C(=O)N(C=O)C2CCC2)c1O + [O]CF | 4.267 |
| C-H | CNc1ccc(O[CH]F)c(CN(C)C(=O)N(C=O)C2CCC2)c1O + [H] | 4.322 |
| C-H | CNc1ccc(OCF)c(CN(C)C(=O)N(C=O)C2C[CH]C2)c1O + [H] | 4.360 |
| C-H | CNc1ccc(OCF)c(CN(C)C(=O)N(C=O)C2[CH]CC2)c1O + [H] | 4.377 |
| C-N | C[NH] + CN(Cc1c(O)[c]ccc1OCF)C(=O)N(C=O)C1CCC1 | 4.496 |
| C-C | CNc1ccc(OCF)[c]c1O + [CH2]N(C)C(=O)N(C=O)C1CCC1 | 4.514 |
| C-H | CNc1[c]cc(OCF)c(CN(C)C(=O)N(C=O)C2CCC2)c1O + [H] | 4.905 |
| C-H | CNc1c[c]c(OCF)c(CN(C)C(=O)N(C=O)C2CCC2)c1O + [H] | 4.919 |
| C-F | [CH2]Oc1ccc(NC)c(O)c1CN(C)C(=O)N(C=O)C1CCC1 + [F] | 4.976 |
| C-O | CNc1[c]c(CN(C)C(=O)N(C=O)C2CCC2)c(OCF)cc1 + [OH] | 5.028 |